**Reaction enthalpies from bond strengths, calculated (isolated molecules, 298.15 K, bond dissociation enthalpies in kJ/mol, ±3 kJ/mol)**

CC(NS(=O)(=O)C1CCCCC1)c1nn[nH]n1 + hydrogen, [H][H] → CCNS(=O)(=O)C1CCCCC1 + c1nn[nH]n1; broken C-C in CC(NS(=O)(=O)C1CCCCC1)c1nn[nH]n1 455.0, H-H in hydrogen, [H][H] 435.4; formed C-H in CCNS(=O)(=O)C1CCCCC1 394.4, C-H in c1nn[nH]n1 510.0; ΔH 890.4 - 904.4 = -14.0 kJ/mol